Heats of reaction, computed (gas phase, 298.15 K, ±0.6 to 1.2 kcal/mol)

reaction: type; heat of reaction (kcal/mol); ΔG (kcal/mol)
CCc1c(C=O)ccc2cccc(NCc3ccccc3)c12 + methylamine (CN) ⇌ CCc1c(C=NC)ccc2cccc(NCc3ccccc3)c12 + water (O): imine formation with methylamine; -4.8; -3.6
CCc1c(C=O)ccc2cccc(NCc3ccccc3)c12 + hydrogen cyanide (C#N) ⇌ CCc1c(C(O)C#N)ccc2cccc(NCc3ccccc3)c12: addition of hydrogen cyanide to the carbonyl group; -8.0; 3.0
CCc1c(C=O)ccc2cccc(NCc3ccccc3)c12 + hydrogen peroxide (OO) ⇌ CCc1c(C(=O)O)ccc2cccc(NCc3ccccc3)c12 + water (O): oxidation of the C(=O)-H group with hydrogen peroxide; -85.7; -84.1
CCc1c(C=O)ccc2cccc(NCc3ccccc3)c12 + nitric acid (O[N+](=O)[O-]) ⇌ CCc1c(C=O)ccc2ccc([N+](=O)[O-])c(NCc3ccccc3)c12 + water (O): nitration of the aromatic ring with nitric acid; -28.2; -26.2
CCc1c(C=O)ccc2cccc(NCc3ccccc3)c12 + hydroxylamine (NO) ⇌ CCc1c(C=NO)ccc2cccc(NCc3ccccc3)c12 + water (O): oxime formation; -12.6; -11.3
CCc1c(C=O)ccc2cccc(NCc3ccccc3)c12 + methane (C) ⇌ ethane (CC) + Cc1c(C=O)ccc2cccc(NCc3ccccc3)c12: exchange of groups with methane; 2.3; 1.4
CCc1c(C=O)ccc2cccc(NCc3ccccc3)c12 + methanol (CO) ⇌ CCc1c(C(O)OC)ccc2cccc(NCc3ccccc3)c12: addition of methanol to the carbonyl group; -6.9; 6.0
CCc1c(C=O)ccc2cccc(NCc3ccccc3)c12 + methane (C) ⇌ CCc1c(C=O)ccc2cccc(NC)c12 + toluene (Cc1ccccc1): exchange of groups with methane; 4.6; 1.2
O=[N+]([O-])N1CCC(C(F)(F)F)CC1 + chlorine (ClCl) ⇌ O=[N+]([O-])N1CCC(C(F)(F)F)C(Cl)C1 + hydrogen chloride (Cl): chlorination of a saturated carbon; -25.7; -25.0
O=[N+]([O-])N1CCC(C(F)(F)F)CC1 + chlorine (ClCl) ⇌ O=[N+]([O-])N1CCC(C(F)(F)F)CC1Cl + hydrogen chloride (Cl): chlorination of a saturated carbon; -31.6; -30.7
O=[N+]([O-])N1CCC(C(F)(F)F)CC1 + methane (C) ⇌ CC1CCN([N+](=O)[O-])CC1 + fluoroform (FC(F)F): exchange of groups with methane; 7.8; 6.4
CC(=O)Oc1cccc(S(=O)(=O)NCO)c1 + chlorine (ClCl) ⇌ CC(=O)Oc1cc(S(=O)(=O)NCO)ccc1Cl + hydrogen chloride (Cl): chlorination of the aromatic ring; -29.1; -28.1
CC(=O)Oc1cccc(S(=O)(=O)NCO)c1 + chlorine (ClCl) ⇌ O=C(CCl)Oc1cccc(S(=O)(=O)NCO)c1 + hydrogen chloride (Cl): chlorination of a saturated carbon; -23.4; -21.9
CC(=O)Oc1cccc(S(=O)(=O)NCO)c1 + nitric acid (O[N+](=O)[O-]) ⇌ CC(=O)Oc1cc(S(=O)(=O)NCO)ccc1[N+](=O)[O-] + water (O): nitration of the aromatic ring with nitric acid; -24.8; -22.8
CC(=O)Oc1cccc(S(=O)(=O)NCO)c1 + chlorine (ClCl) ⇌ CC(=O)Oc1cccc(S(=O)(=O)NC(O)Cl)c1 + hydrogen chloride (Cl): chlorination of a saturated carbon; -29.2; -28.6
CC(=O)Oc1cccc(S(=O)(=O)NCO)c1 + methane (C) ⇌ ethane (CC) + O=COc1cccc(S(=O)(=O)NCO)c1: exchange of groups with methane; 11.5; 11.3
CC(=O)Oc1cccc(S(=O)(=O)NCO)c1 + chlorine (ClCl) ⇌ CC(=O)Oc1cccc(S(=O)(=O)NCO)c1Cl + hydrogen chloride (Cl): chlorination of the aromatic ring; -25.1; -24.0
CC(=O)Oc1cccc(S(=O)(=O)NCO)c1 + nitric acid (O[N+](=O)[O-]) ⇌ CC(=O)Oc1ccc([N+](=O)[O-])c(S(=O)(=O)NCO)c1 + water (O): nitration of the aromatic ring with nitric acid; -22.7; -21.2
CC(=O)Oc1cccc(S(=O)(=O)NCO)c1 + water (O) ⇌ acetic acid (CC(=O)O) + O=S(=O)(NCO)c1cccc(O)c1: hydrolysis of the C(=O)-O bond; -2.8; -4.2
CCC(N)C(=O)OCOC + methane (C) ⇌ CCCN + COCOC(C)=O: exchange of groups with methane; 5.8; 2.4
CCC(N)C(=O)OCOC + chlorine (ClCl) ⇌ CCC(N)(Cl)C(=O)OCOC + hydrogen chloride (Cl): chlorination of a saturated carbon; -33.2; -31.7
CCC(N)C(=O)OCOC + chlorine (ClCl) ⇌ CCC(N)C(=O)OC(Cl)OC + hydrogen chloride (Cl): chlorination of a saturated carbon; -30.4; -29.9
CCC(N)C(=O)OCOC + water (O) ⇌ CCC(N)C(=O)O + COCO: hydrolysis of the C(=O)-O bond; 1.4; -0.3
C[Si](C)(C)Cc1cccc(Oc2ccccc2)c1 + chlorine (ClCl) ⇌ C[Si](C)(C)C(Cl)c1cccc(Oc2ccccc2)c1 + hydrogen chloride (Cl): chlorination of a saturated carbon; -27.7; -27.0
C[Si](C)(C)Cc1cccc(Oc2ccccc2)c1 + nitric acid (O[N+](=O)[O-]) ⇌ C[Si](C)(C)Cc1cc(Oc2ccccc2)ccc1[N+](=O)[O-] + water (O): nitration of the aromatic ring with nitric acid; -29.7; -27.5
C[Si](C)(C)Cc1cccc(Oc2ccccc2)c1 + chlorine (ClCl) ⇌ C[Si](C)(C)Cc1cc(Cl)cc(Oc2ccccc2)c1 + hydrogen chloride (Cl): chlorination of the aromatic ring; -29.6; -28.9
C[Si](C)(C)Cc1cccc(Oc2ccccc2)c1 + methane (C) ⇌ C[Si](C)(C)C + Cc1cccc(Oc2ccccc2)c1: exchange of groups with methane; 3.4; 1.1
C[Si](C)(C)Cc1cccc(Oc2ccccc2)c1 + chlorine (ClCl) ⇌ C[Si](C)(C)Cc1cccc(Oc2ccccc2)c1Cl + hydrogen chloride (Cl): chlorination of the aromatic ring; -28.5; -27.4
C[Si](C)(C)Cc1cccc(Oc2ccccc2)c1 + nitric acid (O[N+](=O)[O-]) ⇌ C[Si](C)(C)Cc1cccc(Oc2cccc([N+](=O)[O-])c2)c1 + water (O): nitration of the aromatic ring with nitric acid; -31.2; -29.4
C[Si](C)(C)Cc1cccc(Oc2ccccc2)c1 + chlorine (ClCl) ⇌ C[Si](C)(CCl)Cc1cccc(Oc2ccccc2)c1 + hydrogen chloride (Cl): chlorination of a saturated carbon; -26.7; -25.7
C#Cc1cc2ccc(CO)cc2o1 + methane (C) ⇌ C#Cc1cc2ccc(C)cc2o1 + methanol (CO): exchange of groups with methane; 4.8; 2.3
C#Cc1cc2ccc(CO)cc2o1 + methane (C) ⇌ acetylene (C#C) + Cc1cc2ccc(CO)cc2o1: exchange of groups with methane; 4.3; 4.0
C#Cc1cc2ccc(CO)cc2o1 + hydrogen ([H][H]) ⇌ C=Cc1cc2ccc(CO)cc2o1: hydrogenation of the C#C bond to C=C; -45.0; -36.0
C#Cc1cc2ccc(CO)cc2o1 + chlorine (ClCl) ⇌ C#Cc1cc2ccc(CO)c(Cl)c2o1 + hydrogen chloride (Cl): chlorination of the aromatic ring; -27.6; -26.8
C#Cc1cc2ccc(CO)cc2o1 + chlorine (ClCl) ⇌ C#Cc1cc2ccc(C(O)Cl)cc2o1 + hydrogen chloride (Cl): chlorination of a saturated carbon; -32.9; -32.0
C#Cc1cc2ccc(CO)cc2o1 + chlorine (ClCl) ⇌ C#Cc1cc2cc(Cl)c(CO)cc2o1 + hydrogen chloride (Cl): chlorination of the aromatic ring; -29.1; -28.2
C#Cc1cc2ccc(CO)cc2o1 + nitric acid (O[N+](=O)[O-]) ⇌ C#Cc1cc2ccc(CO)c([N+](=O)[O-])c2o1 + water (O): nitration of the aromatic ring with nitric acid; -25.0; -22.9
C#Cc1cc2ccc(CO)cc2o1 + nitric acid (O[N+](=O)[O-]) ⇌ C#Cc1cc2cc([N+](=O)[O-])c(CO)cc2o1 + water (O): nitration of the aromatic ring with nitric acid; -29.3; -27.1
C#CCC(O)CC(C)C + chlorine (ClCl) ⇌ C#CCC(O)CC(C)CCl + hydrogen chloride (Cl): chlorination of a saturated carbon; -27.7; -26.8
C#CCC(O)CC(C)C + chlorine (ClCl) ⇌ C#CCC(O)CC(C)(C)Cl + hydrogen chloride (Cl): chlorination of a saturated carbon; -32.3; -31.1
C#CCC(O)CC(C)C ⇌ C#CCC=CC(C)C + water (O): loss of water; 11.8; 0.2
C#CCC(O)CC(C)C ⇌ C#CCC(=O)CC(C)C + hydrogen ([H][H]): loss of hydrogen from the alcohol; 15.9; 6.8
C#CCC(O)CC(C)C ⇌ C#CC=CCC(C)C + water (O): loss of water; 8.8; -2.6
C#CCC(O)CC(C)C + hydrogen ([H][H]) ⇌ C=CCC(O)CC(C)C: hydrogenation of the C#C bond to C=C; -38.7; -29.7
C#CCC(O)CC(C)C + methane (C) ⇌ C#CCC(O)CC + propane (CCC): exchange of groups with methane; 4.1; 2.2
Clc1csc(Cl)n1 + chlorine (ClCl) ⇌ Clc1nc(Cl)c(Cl)s1 + hydrogen chloride (Cl): chlorination of the aromatic ring; -23.5; -23.1
Clc1csc(Cl)n1 + nitric acid (O[N+](=O)[O-]) ⇌ O=[N+]([O-])c1sc(Cl)nc1Cl + water (O): nitration of the aromatic ring with nitric acid; -20.0; -18.7